## Bond lengths and angles of O=C(O)/C=C/COO (calculated, isolated molecules, atoms numbered as in the SMILES, hydrogens last)

bond: length (Å)
O1=C2: 1.206
C2-O3: 1.350
C2-C4: 1.476
C4=C5: 1.332
C5-C6: 1.492
C6-O7: 1.412
O7-O8: 1.456

angle: value (degrees)
O1-C2-O3: 122.5
O1-C2-C4: 126.2
O3-C2-C4: 111.4
C2-C4-C5: 119.5
C4-C5-C6: 124.6
C5-C6-O7: 114.3
C6-O7-O8: 106.1